**Isomers (calculated, isolated molecules, 298.15 K, from a machine-learned potential, ±1.3 kJ/mol)**

C19H19N3

{"isomer": "CC(C)(C)c1ccc2nncnc2c1/C=C/c1ccccc1", "delta_h_relative_to_the_lowest_isomer_listed_kj_per_mol": 0.0}
{"isomer": "CC(C)(C)c1ccc2nncnc2c1/C=C\\c1ccccc1", "delta_h_relative_to_the_lowest_isomer_listed_kj_per_mol": 1.4}

C17H33N3O3Si

{"isomer": "C[Si](C)(CC(=O)N[C@]12CCCCN[C@@H]1CCNCC2)C1OCCO1", "delta_h_relative_to_the_lowest_isomer_listed_kj_per_mol": 0.0}
{"isomer": "C[Si](C)(CC(=O)N[C@]12CCCCN[C@H]1CCNCC2)C1OCCO1", "delta_h_relative_to_the_lowest_isomer_listed_kj_per_mol": 0.9}

C18H24

{"isomer": "C=C[C@H](Cc1ccccc1)C[C@H](C=C)C1CCC1", "delta_h_relative_to_the_lowest_isomer_listed_kj_per_mol": 0.0}
{"isomer": "C=C[C@H](Cc1ccccc1)C[C@@H](C=C)C1CCC1", "delta_h_relative_to_the_lowest_isomer_listed_kj_per_mol": 2.0}

C14H23NOS3

{"isomer": "O=C[C@H]1CCS[C@H]1CS[C@H]1CNC[C@H]2CCCS[C@@H]21", "delta_h_relative_to_the_lowest_isomer_listed_kj_per_mol": 0.0}
{"isomer": "O=C[C@H]1CCS[C@H]1CS[C@H]1CNC[C@@H]2CCCS[C@@H]21", "delta_h_relative_to_the_lowest_isomer_listed_kj_per_mol": 3.4}
{"isomer": "O=C[C@H]1CCS[C@H]1CS[C@@H]1CNC[C@H]2CCCS[C@@H]21", "delta_h_relative_to_the_lowest_isomer_listed_kj_per_mol": 7.1}
{"isomer": "O=C[C@H]1CCS[C@H]1CS[C@H]1CNC[C@H]2CCCS[C@H]21", "delta_h_relative_to_the_lowest_isomer_listed_kj_per_mol": 9.7}